**Isomers of C15H18O (computed, isolated molecules, 298.15 K, ±0.3 kcal/mol)**

isomer,relative enthalpy (kcal/mol)
C=CO[C@@H](/C=C\C(=C)C)Cc1ccccc1,3.4
C=CO[C@@H](/C=C/C(=C)C)Cc1ccccc1,0.0